**Isomers, computed (gas phase, 298.15 K, from a machine-learned potential, ±0.03 eV)**

C12H25N3O2:

isomer: ΔH relative to the lowest isomer listed (eV)
CC(C)(C)[C@@H]1N[C@H](NO)N[C@@H]2[C@@H](CO)CC[C@@H]21: 0.984
CC(=O)N(C)[C@@H]1OCC[C@](C)(CN)[C@H]1N(C)C: 0.000

C9H10BClO4:

O=C(CB(O)O)OCc1ccc(Cl)cc1: 0.333
O=C(O)[C@@H](CB(O)O)c1ccc(Cl)cc1: 0.130
O=C(O)[C@@H](Cc1ccc(Cl)cc1)B(O)O: 0.000